Molecules relaxed and distorted: calculated positions (bohr); atoms in the order of the SMILES, hydrogens last

C#C/C=C\[C@@H](OC=C)c1ccccc1:

Relaxed:
26
positions
C -1.837 7.114 -1.743
C -0.041 5.833 -2.331
C 2.108 4.362 -3.027
C 2.193 1.838 -2.895
C 0.073 0.216 -1.957
O -0.103 -1.832 -3.693
C -2.254 -3.228 -3.610
C -4.187 -3.010 -2.012
C 0.607 -0.659 0.715
C -0.121 0.861 2.738
C 0.433 0.142 5.203
C 1.718 -2.107 5.658
C 2.447 -3.626 3.643
C 1.898 -2.904 1.175
H -3.423 8.238 -1.244
H 3.750 5.394 -3.678
H 3.900 0.849 -3.435
H -1.687 1.295 -1.989
H -2.229 -4.631 -5.094
H -5.769 -4.273 -2.244
H -4.242 -1.666 -0.480
H -1.116 2.612 2.375
H -0.142 1.327 6.762
H 2.143 -2.673 7.575
H 3.437 -5.378 3.987
H 2.441 -4.091 -0.397

0.1783 hartree higher:
26
positions
C -1.843 7.189 -1.888
C -0.195 5.652 -2.485
C 2.089 4.386 -2.889
C 2.292 1.827 -3.205
C 0.302 0.411 -1.968
O -0.201 -1.724 -3.782
C -2.271 -3.016 -3.606
C -4.463 -2.985 -2.201
C 0.426 -0.488 0.807
C -0.013 0.908 2.690
C 0.440 0.276 5.089
C 1.755 -1.935 5.625
C 2.236 -3.755 3.762
C 1.966 -2.864 1.246
H -3.055 8.145 -1.201
H 3.697 5.598 -3.938
H 3.943 0.941 -3.381
H -1.757 1.253 -1.667
H -2.165 -4.485 -5.270
H -5.818 -4.317 -2.257
H -4.357 -1.616 -0.591
H -1.142 2.428 2.388
H -0.356 1.212 6.721
H 2.209 -2.517 7.571
H 3.278 -5.172 3.954
H 2.369 -4.022 -0.427

NC[C@@H](CO)C[N+](=O)[O-]:

0.0082 hartree higher:
19
positions
N -0.244 -2.153 2.753
C 0.477 0.495 2.332
C 0.875 1.045 -0.477
C 3.060 -0.502 -1.568
O 2.596 -3.066 -1.869
C -1.477 0.538 -2.067
N -3.682 1.899 -0.968
O -3.953 4.122 -1.517
O -5.032 0.719 0.498
H -2.124 -2.355 2.437
H 0.049 -2.626 4.580
H 2.271 0.829 3.287
H -0.893 1.825 3.125
H 1.359 3.045 -0.657
H 4.744 -0.148 -0.416
H 3.478 0.123 -3.486
H 1.772 -3.549 -0.093
H -1.238 1.252 -3.976
H -1.957 -1.452 -2.086

Relaxed:
19
positions
N -0.244 -2.153 2.753
C 0.477 0.495 2.332
C 0.875 1.045 -0.477
C 3.060 -0.502 -1.568
O 2.520 -3.110 -1.708
C -1.477 0.538 -2.067
N -3.682 1.899 -0.968
O -3.953 4.122 -1.517
O -5.032 0.719 0.498
H -2.124 -2.355 2.437
H 0.049 -2.626 4.580
H 2.271 0.829 3.287
H -0.893 1.825 3.125
H 1.359 3.045 -0.657
H 4.744 -0.148 -0.416
H 3.478 0.123 -3.486
H 1.772 -3.549 -0.093
H -1.238 1.252 -3.976
H -1.957 -1.452 -2.086

O[C@@H](/C=C/C1CC1)c1ccc(C(F)(F)F)cc1:

0.0224 hartree higher:
30
positions
O 2.005 -4.660 1.805
C 0.450 -2.846 0.735
C -0.736 -1.062 2.639
C -3.270 -0.993 3.047
C -4.514 0.622 4.893
C -6.958 1.893 4.275
C -6.876 -0.196 6.247
C 1.889 -1.362 -1.280
C 4.397 -1.658 -1.554
C 5.776 -0.324 -3.403
C 4.504 1.415 -4.874
C 5.918 3.033 -6.675
F 8.217 2.228 -7.131
F 6.027 5.423 -6.013
F 4.754 3.061 -9.051
C 1.919 1.807 -4.532
C 0.652 0.344 -2.839
H 1.039 -5.347 3.255
H -1.130 -3.827 -0.331
H 0.602 0.005 3.641
H -4.489 -2.187 1.944
H -3.146 1.832 6.035
H -7.791 1.307 2.458
H -7.265 3.767 4.917
H -7.495 -2.110 5.730
H -6.990 0.240 8.241
H 5.454 -3.127 -0.298
H 7.784 -0.530 -3.648
H 0.995 3.116 -5.726
H -1.411 0.655 -2.567

Relaxed:
30
positions
O 2.011 -4.649 1.809
C 0.368 -2.856 0.665
C -0.777 -1.143 2.606
C -3.260 -1.008 3.038
C -4.457 0.651 4.915
C -7.002 1.794 4.316
C -6.810 -0.252 6.257
C 1.870 -1.383 -1.268
C 4.459 -1.712 -1.554
C 5.783 -0.305 -3.342
C 4.513 1.422 -4.846
C 5.898 2.996 -6.747
F 8.254 2.183 -7.139
F 6.062 5.420 -6.016
F 4.723 3.004 -8.992
C 1.916 1.765 -4.574
C 0.609 0.366 -2.790
H 1.119 -5.372 3.212
H -1.162 -3.840 -0.328
H 0.537 0.011 3.678
H -4.524 -2.186 1.926
H -3.176 1.807 6.005
H -7.828 1.323 2.510
H -7.349 3.701 4.949
H -7.507 -2.104 5.764
H -7.022 0.256 8.219
H 5.430 -3.069 -0.386
H 7.794 -0.565 -3.566
H 0.933 3.112 -5.754
H -1.406 0.636 -2.560

CN(/C=C\[S@@](C)=O)CP(C)C:

Relaxed:
27
positions
C 3.196 -1.655 -1.310
N 1.413 -2.107 0.718
C -1.044 -2.634 0.248
C -2.403 -2.274 -1.896
S -1.421 -0.208 -4.321
C -4.410 -0.167 -5.925
O -1.089 2.344 -3.166
C 2.225 -1.755 3.312
P 1.927 1.443 4.759
C 3.337 3.429 2.290
C -1.419 2.084 4.107
H 2.878 -3.045 -2.796
H 3.040 0.234 -2.126
H 5.095 -1.902 -0.564
H -2.024 -3.446 1.857
H -4.346 -2.895 -1.922
H -5.858 0.449 -4.602
H -4.812 -2.048 -6.653
H -4.231 1.176 -7.468
H 1.136 -3.031 4.521
H 4.201 -2.323 3.467
H 3.289 5.384 2.936
H 5.311 2.914 2.008
H 2.310 3.301 0.508
H -2.609 0.782 5.171
H -1.846 3.992 4.753
H -1.856 1.955 2.097

0.1610 hartree higher:
27
positions
C 3.236 -1.754 -1.266
N 1.280 -1.958 0.647
C -1.221 -2.867 0.296
C -2.287 -2.073 -1.922
S -1.438 -0.186 -4.464
C -4.357 -0.204 -5.986
O -1.104 2.344 -3.213
C 2.200 -1.837 3.117
P 1.914 1.461 4.959
C 3.434 3.503 2.126
C -1.174 2.122 4.137
H 2.768 -3.163 -2.702
H 3.205 0.232 -2.269
H 4.833 -1.701 -0.399
H -2.182 -3.437 1.844
H -4.420 -2.977 -2.028
H -6.146 0.659 -4.475
H -4.855 -2.090 -6.756
H -4.057 1.176 -7.525
H 1.184 -2.878 4.438
H 4.055 -2.084 3.333
H 3.123 5.279 2.886
H 5.181 3.147 2.035
H 2.244 3.414 0.426
H -2.569 0.694 5.366
H -1.795 4.184 4.852
H -1.826 1.783 2.008

C=CCOCOCCCO:

Relaxed:
24
positions
C -2.440 -2.447 4.575
C 0.055 -2.148 4.722
C 1.737 -2.144 2.452
O 3.218 0.105 2.237
C 1.783 2.307 1.996
O 0.194 2.290 -0.125
C 1.516 2.207 -2.473
C -0.383 1.703 -4.554
C -1.793 -0.776 -4.189
O -3.564 -0.684 -2.183
H -3.370 -2.676 2.765
H -3.609 -2.496 6.249
H 0.969 -1.908 6.541
H 0.604 -2.427 0.748
H 3.124 -3.658 2.572
H 3.156 3.839 1.866
H 0.524 2.574 3.604
H 2.497 4.005 -2.763
H 2.928 0.700 -2.411
H -1.742 3.250 -4.662
H 0.640 1.639 -6.347
H -0.419 -2.299 -3.877
H -2.856 -1.243 -5.885
H -2.773 0.282 -0.858

0.0374 hartree higher:
24
positions
C -2.502 -2.402 4.583
C 0.176 -2.105 4.686
C 1.756 -2.131 2.356
O 3.199 0.001 2.139
C 1.882 2.260 1.981
O 0.134 2.283 -0.130
C 1.522 2.265 -2.476
C -0.341 1.643 -4.634
C -1.893 -0.757 -4.182
O -3.590 -0.660 -2.156
H -3.407 -2.683 2.631
H -3.684 -2.544 6.228
H 1.006 -1.925 6.519
H 0.519 -2.423 0.734
H 3.227 -3.731 2.651
H 3.153 3.753 1.749
H 0.421 2.536 3.632
H 2.420 4.035 -2.727
H 2.974 0.714 -2.515
H -1.799 3.245 -4.602
H 0.793 1.635 -6.369
H -0.346 -2.223 -3.807
H -2.923 -1.296 -5.850
H -2.716 0.370 -0.806

C[Si](C)(C)/C=C/C=C/C=C\CF:

0.2916 hartree higher:
29
positions
C 3.079 5.808 -0.006
Si 4.672 2.675 0.923
C 7.854 2.589 -0.376
C 4.422 2.300 4.332
C 2.904 0.102 -0.854
C 0.263 -0.300 -0.395
C -1.222 -2.375 -1.415
C -3.832 -2.686 -1.052
C -5.232 -4.646 -2.227
C -7.389 -4.930 -1.787
C -9.647 -3.717 -0.257
F -11.203 -3.186 -1.416
H 3.500 6.069 -1.951
H 4.287 7.564 1.011
H 1.317 5.831 0.649
H 9.054 3.750 0.404
H 8.240 2.907 -2.540
H 8.678 0.576 0.299
H 5.707 3.891 5.335
H 2.304 2.262 4.794
H 5.399 0.263 5.012
H 3.645 -1.149 -1.977
H -0.598 1.064 0.700
H -0.090 -3.501 -2.669
H -4.742 -1.342 0.200
H -4.037 -5.706 -3.568
H -8.512 -6.811 -2.672
H -9.943 -4.953 1.517
H -8.535 -2.084 0.682

Relaxed:
29
positions
C 3.146 5.813 -0.029
Si 4.596 2.702 0.794
C 7.918 2.555 -0.380
C 4.526 2.279 4.299
C 2.754 0.107 -0.728
C 0.260 -0.257 -0.361
C -1.198 -2.271 -1.505
C -3.684 -2.630 -1.077
C -5.107 -4.653 -2.246
C -7.557 -5.203 -1.865
C -9.299 -3.859 -0.116
F -11.490 -3.182 -1.411
H 3.191 6.139 -2.062
H 4.148 7.363 0.890
H 1.175 5.893 0.574
H 9.076 4.028 0.481
H 7.996 2.803 -2.424
H 8.780 0.735 0.068
H 5.565 3.785 5.251
H 2.588 2.307 5.003
H 5.366 0.479 4.847
H 3.697 -1.221 -1.984
H -0.788 1.009 0.876
H -0.198 -3.547 -2.761
H -4.647 -1.344 0.192
H -4.056 -5.835 -3.549
H -8.386 -6.778 -2.873
H -9.884 -5.084 1.436
H -8.485 -2.140 0.659